Tautomers, calculated (isolated molecules, 298.15 K, ±0.018 eV)

tautomer A: tautomer B; ΔH (A to B) (eV); ΔG (A to B) (eV)
C#CC1=C(O)OC(F)C1: C#CC1CC(F)OC1=O; -0.680; -0.674